# Conformers, calculated (gas phase, atoms numbered as in the SMILES, hydrogens last, ±0.1 kcal/mol)

## CC(C)c1ccnc(-c2ccc([N+](=O)[O-])cc2)n1

conformer: shape, ΔE (kcal/mol)
1: C1-C2-C4-C5 -119°; N7-C8-C9-C10 180°; C11-C12-N13-O14 180°, 0.00
2: C1-C2-C4-C5 17°; N7-C8-C9-C10 2°; C11-C12-N13-O14 1°, 0.50
3: C1-C2-C4-C5 -54°; N7-C8-C9-C10 -180°; C11-C12-N13-O14 0°, 0.79

## COc1ccc(CC(=O)O/N=C/Br)cc1

1: C1-O2-C3-C4 180°; C5-C6-C7-C8 -116°; C6-C7-C8-O9 -103°; C7-C8-O10-N11 6°; C8-O10-N11-C12 -170°, 0.00
2: C1-O2-C3-C4 1°; C5-C6-C7-C8 -116°; C6-C7-C8-O9 -101°; C7-C8-O10-N11 5°; C8-O10-N11-C12 -171°, 0.02
3: C1-O2-C3-C4 1°; C5-C6-C7-C8 -63°; C6-C7-C8-O9 92°; C7-C8-O10-N11 176°; C8-O10-N11-C12 -179°, 0.38
4: C1-O2-C3-C4 180°; C5-C6-C7-C8 -111°; C6-C7-C8-O9 -96°; C7-C8-O10-N11 -178°; C8-O10-N11-C12 171°, 0.38

## COc1ccc(CC(=O)O/N=C\Br)cc1

1: C1-O2-C3-C4 0°; C5-C6-C7-C8 -89°; C6-C7-C8-O9 101°; C7-C8-O10-N11 175°; C8-O10-N11-C12 -177°, 0.00
2: C1-O2-C3-C4 1°; C5-C6-C7-C8 -91°; C6-C7-C8-O9 97°; C7-C8-O10-N11 176°; C8-O10-N11-C12 -176°, 0.01
3: C1-O2-C3-C4 -1°; C5-C6-C7-C8 -90°; C6-C7-C8-O9 -99°; C7-C8-O10-N11 -176°; C8-O10-N11-C12 177°, 0.08
4: C1-O2-C3-C4 -180°; C5-C6-C7-C8 -81°; C6-C7-C8-O9 103°; C7-C8-O10-N11 177°; C8-O10-N11-C12 -174°, 0.11

## C=CC[P@H]Cc1ccc(C(F)(F)F)cc1

1: C1-C2-C3-P4 -119°; C2-C3-P4-C5 54°; C3-P4-C5-C6 77°; P4-C5-C6-C7 -109°; C8-C9-C10-F11 156°, 0.00
2: C1-C2-C3-P4 125°; C2-C3-P4-C5 -76°; C3-P4-C5-C6 -52°; P4-C5-C6-C7 -74°; C8-C9-C10-F11 -39°, 0.04
3: C1-C2-C3-P4 -109°; C2-C3-P4-C5 57°; C3-P4-C5-C6 -164°; P4-C5-C6-C7 -82°; C8-C9-C10-F11 31°, 0.57
4: C1-C2-C3-P4 -111°; C2-C3-P4-C5 172°; C3-P4-C5-C6 -49°; P4-C5-C6-C7 -79°; C8-C9-C10-F11 -89°, 0.83
5: C1-C2-C3-P4 111°; C2-C3-P4-C5 -77°; C3-P4-C5-C6 -170°; P4-C5-C6-C7 92°; C8-C9-C10-F11 151°, 1.24

## C[C@H](O)Oc1cc(C(=O)[C@H](C)Cl)cnc1[P@](C)CC(=O)O

1: C1-C2-O3-H26 -72°; C1-C2-O4-C5 178°; C2-O4-C5-C6 16°; C6-C7-C8-O9 178°; C7-C8-C10-C11 -166°; hydrogen bond O3-H···O20 1.94 Å, 0.00
2: C1-C2-O3-H26 -71°; C1-C2-O4-C5 -178°; C2-O4-C5-C6 14°; C6-C7-C8-O9 3°; C7-C8-C10-C11 -168°, 2.46
3: C1-C2-O3-H26 -47°; C1-C2-O4-C5 -164°; C2-O4-C5-C6 -14°; C6-C7-C8-O9 4°; C7-C8-C10-C11 -168°, 5.08
4: C1-C2-O3-H26 -52°; C1-C2-O4-C5 -169°; C2-O4-C5-C6 -3°; C6-C7-C8-O9 6°; C7-C8-C10-C11 -168°, 5.13
5: C1-C2-O3-H26 -52°; C1-C2-O4-C5 -168°; C2-O4-C5-C6 -5°; C6-C7-C8-O9 -171°; C7-C8-C10-C11 61°, 8.07

## C[C@H](O)Oc1cc(C(=O)[C@H](C)Cl)cnc1[P@@](C)CC(=O)O

1: C1-C2-O3-H26 -53°; C1-C2-O4-C5 -162°; C2-O4-C5-C6 -17°; C6-C7-C8-O9 7°; C7-C8-C10-C11 -170°, 0.00
2: C1-C2-O3-H26 -54°; C1-C2-O4-C5 -178°; C2-O4-C5-C6 35°; C6-C7-C8-O9 179°; C7-C8-C10-C11 -167°; hydrogen bond O3-H···O20 1.92 Å, 1.37
3: C1-C2-O3-H26 -52°; C1-C2-O4-C5 -167°; C2-O4-C5-C6 -5°; C6-C7-C8-O9 5°; C7-C8-C10-C11 -168°, 1.82
4: C1-C2-O3-H26 175°; C1-C2-O4-C5 -113°; C2-O4-C5-C6 95°; C6-C7-C8-O9 1°; C7-C8-C10-C11 -167°, 2.23
5: C1-C2-O3-H26 -48°; C1-C2-O4-C5 -164°; C2-O4-C5-C6 -85°; C6-C7-C8-O9 1°; C7-C8-C10-C11 -168°, 3.43